Conformers (calculated, isolated molecules, atoms numbered as in the SMILES, hydrogens last, ±0.4 kJ/mol)

CN(c1ccccc1)[C@@H](CO)C(=O)C#CC(=O)c1nnno1

conformer,shape,energy above the lowest (kJ/mol)
1,C1-N2-C3-C4 -9°; C1-N2-C9-C10 -77°; N2-C9-C10-O11 -57°; C9-C10-O11-H34 49°; N2-C9-C12-O13 -129°,0.0
2,C1-N2-C3-C4 167°; C1-N2-C9-C10 -76°; N2-C9-C10-O11 -68°; C9-C10-O11-H34 178°; N2-C9-C12-O13 -127°,9.9
3,C1-N2-C3-C4 -2°; C1-N2-C9-C10 -71°; N2-C9-C10-O11 70°; C9-C10-O11-H34 67°; N2-C9-C12-O13 -125°; hydrogen bond O11-H···O13 2.16 Å,13.0
4,C1-N2-C3-C4 171°; C1-N2-C9-C10 105°; N2-C9-C10-O11 -50°; C9-C10-O11-H34 78°; N2-C9-C12-O13 -164°,17.7
5,C1-N2-C3-C4 4°; C1-N2-C9-C10 96°; N2-C9-C10-O11 -62°; C9-C10-O11-H34 173°; N2-C9-C12-O13 -152°,21.2

CN(c1ccccc1)[C@@H](CO)[C@@H]1C[C@H](F)C[C@H](C(C)(C)CC=O)C1

conformer,shape,energy above the lowest (kJ/mol)
1,C1-N2-C3-C4 -7°; C1-N2-C9-C10 -76°; N2-C9-C10-O11 -50°; C9-C10-O11-H36 38°; N2-C9-C12-C13 177°; C9 on C12 equatorial; F15 on C14 equatorial; C18 on C17 equatorial,0.0
2,C1-N2-C3-C4 170°; C1-N2-C9-C10 -77°; N2-C9-C10-O11 -50°; C9-C10-O11-H36 39°; N2-C9-C12-C13 179°; C9 on C12 equatorial; F15 on C14 equatorial; C18 on C17 equatorial,1.6
3,C1-N2-C3-C4 -169°; C1-N2-C9-C10 123°; N2-C9-C10-O11 -39°; C9-C10-O11-H36 38°; N2-C9-C12-C13 177°; C9 on C12 equatorial; F15 on C14 equatorial; C18 on C17 equatorial,2.0
4,C1-N2-C3-C4 7°; C1-N2-C9-C10 -53°; N2-C9-C10-O11 81°; C9-C10-O11-H36 -178°; N2-C9-C12-C13 179°; C9 on C12 equatorial; F15 on C14 equatorial; C18 on C17 equatorial,11.8
5,C1-N2-C3-C4 14°; C1-N2-C9-C10 -51°; N2-C9-C10-O11 -54°; C9-C10-O11-H36 32°; N2-C9-C12-C13 -73°; C9 on C12 equatorial; F15 on C14 equatorial; C18 on C17 equatorial,14.9